Reaction enthalpies from bond strengths, computed (gas phase, 298.15 K, bond dissociation enthalpies in kJ/mol, from a machine-learned potential, ±2 kJ/mol)

CCC=CCC(C)(C)C + S → CC(C)(C)S + CC=CCC: ΔH 12 kJ/mol
  broken: C-C in CCC=CCC(C)(C)C 302, S-H in S 380
  formed: C-S in CC(C)(C)S 305, C-H in CC=CCC 365

CN(C)Cc1nn[nH]n1 + C → CC + CNCc1nn[nH]n1: ΔH -7 kJ/mol
  broken: C-N in CN(C)Cc1nn[nH]n1 333, C-H in C 438
  formed: C-C in CC 377, N-H in CNCc1nn[nH]n1 401